**Computed bond dissociation enthalpies (isolated molecules, 298.15 K, ±1.9 kJ/mol)**

Nc1ccncc1Cl

bond: radicals formed; bond dissociation enthalpy (kJ/mol)
N-H: [NH]c1ccncc1Cl + [H] (hydrogen atom); 403.3
C-Cl: Nc1[c]cncc1 + [Cl] (chlorine atom); 411.9
C-H: Nc1c[c]ncc1Cl + [H] (hydrogen atom); 452.1
C-H: Nc1ccn[c]c1Cl + [H] (hydrogen atom); 452.7
C-N: [NH2] (amino radical) + Clc1[c]ccnc1; 457.1
C-H: Nc1[c]cncc1Cl + [H] (hydrogen atom); 475.2

Nc1cncs1

N-H: [NH]c1cncs1 + [H] (hydrogen atom); 345.8
C-N: [NH2] (amino radical) + [c]1cncs1; 440.4
C-H: Nc1cn[c]s1 + [H] (hydrogen atom); 462.7
C-H: Nc1[c]ncs1 + [H] (hydrogen atom); 480.1

COc1ncc(N)cn1

C-O: [CH3] (methyl radical) + Nc1cnc([O])nc1; 288.8
N-H: COc1ncc([NH])cn1 + [H] (hydrogen atom); 373.3
C-H: [CH2]Oc1ncc(N)cn1 + [H] (hydrogen atom); 411.3
C-N: COc1nc[c]cn1 + [NH2] (amino radical); 436.5
C-H: COc1n[c]c(N)cn1 + [H] (hydrogen atom); 442.3
C-O: C[O] (methoxy radical) + Nc1cn[c]nc1; 444.4